Enthalpies of isomers (calculated, gas phase, 298.15 K, machine-learned potential, ±1.1 kJ/mol):

C18H34O2Si:

isomer	relative enthalpy (kJ/mol)
C[C@](CCO)(C(=O)C[Si](C)(C)C)[C@]12CCCC[C@H]1CCC2	0
C[C@](CCO)(C(=O)C[Si](C)(C)C)[C@]12CCCC[C@@H]1CCC2	41
C[C@](CCO)(C(=O)C[Si](C)(C)C)[C@@]12CCCC[C@H]1CCC2	40
C[C@](CCO)(C(=O)C[Si](C)(C)C)[C@@]12CCCC[C@@H]1CCC2	4

C14H18N2O2:

isomer	relative enthalpy (kJ/mol)
C=C[C@H](CN)C[C@@H](C=C)c1ccc([N+](=O)[O-])cc1	0
C=C[C@H](CN)C[C@H](C=C)c1ccc([N+](=O)[O-])cc1	6

C5H8N2OS:

isomer	relative enthalpy (kJ/mol)
C[S@](=O)[C@H]1C[N@]1CC#N	2
C[S@](=O)[C@@H]1C[N@]1CC#N	6
C[S@](=O)[C@H]1C[N@@]1CC#N	8
C[S@](=O)[C@@H]1C[N@@]1CC#N	0

C13H18Si:

isomer	relative enthalpy (kJ/mol)
C=C(/C=C\c1ccccc1)[Si](C)(C)C	17
C=C(/C=C/c1ccccc1)[Si](C)(C)C	0